Geometry, calculated (isolated molecules, Å, at the energy minimum)

20
C7H7BrN4S
C -1.1594 -1.0981 -0.5115
H -0.9666 -2.3418 2.3110
Br -0.1747 1.3242 -3.1748
S 0.3355 1.9172 1.0865
C 0.2748 1.7573 -1.4054
N 1.9733 -1.7820 1.2376
C 1.4954 2.7194 0.1107
C -0.4274 1.3031 -0.3250
C -0.1236 -2.0543 1.7090
N 1.1539 -2.1927 2.1606
H -2.3057 0.6482 -1.0518
N 1.3556 2.5546 -1.1756
H -2.0887 0.4456 0.6827
H 2.2814 3.3126 0.5498
H -2.0293 -1.7445 -0.4030
H -0.8021 -1.2059 -1.5364
N 1.2232 -1.3840 0.1984
H 1.6721 -1.0099 -0.6204
C -0.0996 -1.5324 0.4392
C -1.5882 0.3634 -0.2816
SMILES: Brc1ncsc1CCc1cnn[nH]1

6
CBrN3O
O 0.7498 -0.2688 0.7473
N -1.4017 -0.2287 0.5812
C 0.3809 0.1673 -0.4429
N -0.5045 -0.5209 1.3961
N -0.8999 0.2209 -0.6226
Br 1.6754 0.6302 -1.6592
SMILES: Brc1nnno1